Conformers (calculated, isolated molecules, atoms numbered as in the SMILES, hydrogens last, machine-learned potential, ±0.1 kcal/mol)

COC(=O)/C=C/CC(C)(C)C:

conformer: shape | ΔE (kcal/mol)
1: C1-O2-C3-O4 0°; O2-C3-C5-C6 -180°; C5-C6-C7-C8 -115°; C6-C7-C8-C9 -60° | 0.00
2: C1-O2-C3-O4 1°; O2-C3-C5-C6 2°; C5-C6-C7-C8 116°; C6-C7-C8-C9 178° | 0.61
3: C1-O2-C3-O4 0°; O2-C3-C5-C6 180°; C5-C6-C7-C8 0°; C6-C7-C8-C9 -180° | 3.25

COC(=O)/C=C\CC(C)(C)C:

1: C1-O2-C3-O4 0°; O2-C3-C5-C6 174°; C5-C6-C7-C8 107°; C6-C7-C8-C9 58° | 0.00
2: C1-O2-C3-O4 0°; O2-C3-C5-C6 178°; C5-C6-C7-C8 105°; C6-C7-C8-C9 56° | 0.01
3: C1-O2-C3-O4 0°; O2-C3-C5-C6 175°; C5-C6-C7-C8 -156°; C6-C7-C8-C9 177° | 1.02
4: C1-O2-C3-O4 -1°; O2-C3-C5-C6 -5°; C5-C6-C7-C8 -103°; C6-C7-C8-C9 -175° | 1.68

Clc1cc(C2CC2)[nH]n1:

1: C3-C4-C5-C6 39° | 0.00
2: C3-C4-C5-C6 -126° | 0.04

Oc1nccc(Cc2ccccc2)n1:

1: H15-O1-C2-N3 0°; C5-C6-C7-C8 88°; C6-C7-C8-C9 65° | 0.00
2: H15-O1-C2-N3 180°; C5-C6-C7-C8 -14°; C6-C7-C8-C9 98° | 0.06
3: H15-O1-C2-N3 180°; C5-C6-C7-C8 89°; C6-C7-C8-C9 -106° | 0.40
4: H15-O1-C2-N3 180°; C5-C6-C7-C8 -101°; C6-C7-C8-C9 -88° | 0.53
5: H15-O1-C2-N3 180°; C5-C6-C7-C8 -100°; C6-C7-C8-C9 -92° | 0.57

COCc1ncccc1N(C)C:

1: C1-O2-C3-C4 70°; O2-C3-C4-N5 -91°; C8-C9-N10-C11 114° | 0.00
2: C1-O2-C3-C4 178°; O2-C3-C4-N5 -87°; C8-C9-N10-C11 -17° | 0.81

CC(=O)C[C@H]1NC(=O)[C@@H]1CC(C)=O:

1: C1-C2-C4-C5 174°; C2-C4-C5-N6 66°; C7-C9-C10-C11 -170°; C9-C10-C11-C12 -173° | 0.00
2: C1-C2-C4-C5 177°; C2-C4-C5-N6 66°; C7-C9-C10-C11 -170°; C9-C10-C11-C12 -176° | 0.03
3: C1-C2-C4-C5 -174°; C2-C4-C5-N6 -170°; C7-C9-C10-C11 -47°; C9-C10-C11-C12 172° | 2.17
4: C1-C2-C4-C5 -92°; C2-C4-C5-N6 -166°; C7-C9-C10-C11 -166°; C9-C10-C11-C12 -92° | 2.59